Calculated enthalpies of homolysis (gas phase, 298.15 K, ±0.019 eV)

**C=CC(C)CCBr**

| bond | radicals formed | enthalpy of homolysis (eV) |
| --- | --- | --- |
| C-H | [CH]=CC(C)CCBr + hydrogen atom, [H] | 4.834 |
| C-H | C=[C]C(C)CCBr + hydrogen atom, [H] | 4.678 |
| C-H | [CH2]C(C=C)CCBr + hydrogen atom, [H] | 4.423 |
| C-C | vinyl radical, [CH]=C + C[CH]CCBr | 4.336 |
| C-H | C=CC(C)C[CH]Br + hydrogen atom, [H] | 4.297 |
| C-H | C=CC(C)[CH]CBr + hydrogen atom, [H] | 4.193 |
| C-C | [CH2]C(C)C=C + [CH2]Br | 3.949 |
| C-H | C=C[C](C)CCBr + hydrogen atom, [H] | 3.638 |
| C-C | C=C[CH]CCBr + methyl radical, [CH3] | 3.304 |
| C-C | C=C[CH]C + [CH2]CBr | 3.142 |
| C-Br | [CH2]CC(C)C=C + bromine atom, [Br] | 3.118 |

**[C-]#[N+]Cc1ccncc1**

| bond | radicals formed | enthalpy of homolysis (eV) |
| --- | --- | --- |
| C-H | [C-]#[N+]Cc1[c]cncc1 + hydrogen atom, [H] | 4.931 |
| C-H | [C-]#[N+]Cc1c[c]ncc1 + hydrogen atom, [H] | 4.672 |
| C-C | [C-]#[N+][CH2] + [c]1ccncc1 | 4.086 |
| C-H | [C-]#[N+][CH]c1ccncc1 + hydrogen atom, [H] | 3.571 |

**CC(O)C(C)(C)C**

| bond | radicals formed | enthalpy of homolysis (eV) |
| --- | --- | --- |
| O-H | CC([O])C(C)(C)C + hydrogen atom, [H] | 4.566 |
| C-H | [CH2]C(C)(C)C(C)O + hydrogen atom, [H] | 4.417 |
| C-H | [CH2]C(O)C(C)(C)C + hydrogen atom, [H] | 4.385 |
| C-O | C[CH]C(C)(C)C + hydroxyl radical, [OH] | 4.130 |
| C-H | C[C](O)C(C)(C)C + hydrogen atom, [H] | 4.079 |
| C-C | C[C](C)C(C)O + methyl radical, [CH3] | 3.736 |
| C-C | methyl radical, [CH3] + CC(C)(C)[CH]O | 3.733 |
| C-C | C[CH]O + tert-butyl radical, C[C](C)C | 3.567 |

**CSCC(C)CN**

| bond | radicals formed | enthalpy of homolysis (eV) |
| --- | --- | --- |
| C-H | [CH2]C(CN)CSC + hydrogen atom, [H] | 4.412 |
| N-H | CSCC(C)C[NH] + hydrogen atom, [H] | 4.302 |
| C-H | CSC[C](C)CN + hydrogen atom, [H] | 4.181 |
| C-H | [CH2]SCC(C)CN + hydrogen atom, [H] | 4.049 |
| C-H | CS[CH]C(C)CN + hydrogen atom, [H] | 3.992 |
| C-H | CSCC(C)[CH]N + hydrogen atom, [H] | 3.990 |
| C-C | CSC[CH]CN + methyl radical, [CH3] | 3.804 |
| C-N | [CH2]C(C)CSC + amino radical, [NH2] | 3.731 |
| C-C | [CH2]SC + C[CH]CN | 3.518 |
| C-C | C[CH]CSC + [CH2]N | 3.457 |
| C-S | C[S] + [CH2]C(C)CN | 3.176 |
| C-S | methyl radical, [CH3] + CC(CN)C[S] | 3.148 |

**C=CCS**

| bond | radicals formed | enthalpy of homolysis (eV) |
| --- | --- | --- |
| C-H | [CH]=CCS + hydrogen atom, [H] | 4.832 |
| C-H | C=[C]CS + hydrogen atom, [H] | 4.668 |
| C-C | vinyl radical, [CH]=C + [CH2]S | 4.102 |
| S-H | C=CC[S] + hydrogen atom, [H] | 3.802 |
| C-H | C=C[CH]S + hydrogen atom, [H] | 3.567 |
| C-S | allyl radical, [CH2]C=C + sulfanyl radical, [SH] | 2.619 |

**C=CC1CCC(C=O)C1**

| bond | radicals formed | enthalpy of homolysis (eV) |
| --- | --- | --- |
| C-H | [CH]=CC1CCC(C=O)C1 + hydrogen atom, [H] | 4.821 |
| C-H | C=[C]C1CCC(C=O)C1 + hydrogen atom, [H] | 4.681 |
| C-C | vinyl radical, [CH]=C + O=CC1C[CH]CC1 | 4.247 |
| C-H | C=CC1[CH]CC(C=O)C1 + hydrogen atom, [H] | 4.224 |
| C-H | C=CC1C[CH]C(C=O)C1 + hydrogen atom, [H] | 4.216 |
| C-H | C=CC1[CH]C(C=O)CC1 + hydrogen atom, [H] | 4.198 |
| C-H | C=CC1CCC([C]=O)C1 + hydrogen atom, [H] | 3.878 |
| C-H | C=CC1CC[C](C=O)C1 + hydrogen atom, [H] | 3.722 |
| C-H | C=C[C]1CCC(C=O)C1 + hydrogen atom, [H] | 3.554 |
| C-C | C=CC1C[CH]CC1 + formyl radical, [CH]=O | 3.496 |

**Oc1ncco1**

| bond | radicals formed | enthalpy of homolysis (eV) |
| --- | --- | --- |
| C-H | Oc1nc[c]o1 + hydrogen atom, [H] | 5.298 |
| C-O | hydroxyl radical, [OH] + [c]1ncco1 | 5.284 |
| C-H | Oc1n[c]co1 + hydrogen atom, [H] | 5.174 |
| O-H | [O]c1ncco1 + hydrogen atom, [H] | 3.398 |

**SC1CCC(Br)C1**

| bond | radicals formed | enthalpy of homolysis (eV) |
| --- | --- | --- |
| C-H | SC1[CH]CC(Br)C1 + hydrogen atom, [H] | 4.179 |
| C-H | SC1CC[C](Br)C1 + hydrogen atom, [H] | 4.168 |
| C-H | SC1C[CH]C(Br)C1 + hydrogen atom, [H] | 4.066 |
| C-H | SC1[CH]C(Br)CC1 + hydrogen atom, [H] | 4.030 |
| C-H | S[C]1CCC(Br)C1 + hydrogen atom, [H] | 3.943 |
| S-H | [S]C1CCC(Br)C1 + hydrogen atom, [H] | 3.786 |
| C-S | sulfanyl radical, [SH] + BrC1C[CH]CC1 | 3.098 |
| C-Br | SC1C[CH]CC1 + bromine atom, [Br] | 2.977 |